Distorted molecules: calculated positions (Å) and forces (meV/Å, ±9); atoms in the order of the SMILES, hydrogens last

## N#CCC[C@@H](Br)Oc1ccccc1

Energy above the relaxed shape: 6195 meV

Positions:
N1 -0.076 0.479 3.461
C2 -0.688 -0.253 3.131
C3 -1.328 -1.468 2.347
C4 -0.308 -2.440 1.576
C5 0.409 -1.418 0.562
Br6 1.631 -2.401 -0.746
O7 -0.544 -0.570 -0.304
C8 -0.135 0.367 -0.902
C9 -0.168 0.410 -2.279
C10 0.327 1.476 -3.096
C11 0.634 2.643 -2.329
C12 0.776 2.639 -0.875
C13 0.365 1.632 -0.240
H14 -1.849 -2.208 3.135
H15 -2.194 -1.097 1.781
H16 -0.830 -3.188 0.911
H17 0.321 -2.823 2.225
H18 1.056 -0.694 0.919
H19 -0.394 -0.600 -2.855
H20 0.351 1.509 -4.115
H21 1.094 3.531 -2.757
H22 1.245 3.667 -0.328
H23 0.365 1.479 0.918

Forces:
N1 16599 20492 9530
C2 -17130 -23044 -11398
C3 -1055 -1481 3045
C4 -3931 5567 -5251
C5 -1183 -1352 -2310
Br6 -784 360 802
O7 -3488 -11085 7724
C8 4637 11339 -5529
C9 516 -2716 -3240
C10 -702 2041 5936
C11 1691 -416 -95
C12 2323 7416 -3591
C13 -2743 -8161 5706
H14 1152 1888 -1314
H15 789 -65 -233
H16 351 770 1154
H17 3290 -1932 2807
H18 1250 1040 1375
H19 147 2078 1449
H20 -27 -254 -2413
H21 -421 -207 -534
H22 -1471 -3073 -1600
H23 191 798 -2023

## C[Si](C)(C)/C=C/CF

Energy above the relaxed shape: 2513 meV

Positions:
C1 -0.676 0.174 2.501
Si2 0.186 0.271 0.863
C3 0.168 2.228 0.194
C4 1.951 -0.142 1.006
C5 -0.761 -0.501 -0.334
C6 -0.309 -0.819 -1.633
C7 -0.923 -1.583 -2.700
F8 -2.169 -2.298 -2.249
H9 -0.552 -0.847 2.783
H10 -1.712 0.480 2.406
H11 -0.191 0.775 3.275
H12 -0.957 2.539 0.260
H13 0.627 2.202 -0.651
H14 0.656 2.824 1.022
H15 2.538 0.384 1.683
H16 2.063 -1.108 1.313
H17 2.560 -0.106 0.034
H18 -1.521 -1.259 -0.116
H19 0.545 -0.315 -2.058
H20 -0.401 -2.320 -3.165
H21 -1.431 -1.049 -3.580

Forces:
C1 642 589 -161
Si2 1154 5714 1520
C3 -4402 -1299 8200
C4 944 452 -3151
C5 -822 -4922 -5576
C6 -262 2043 2112
C7 -6051 393 -258
F8 1892 760 -59
H9 -464 -872 541
H10 -173 -231 105
H11 -53 19 -191
H12 2083 -456 -832
H13 2527 536 -5416
H14 -144 -470 -1226
H15 606 1510 1340
H16 199 -3005 814
H17 -1134 112 1034
H18 -463 681 381
H19 519 326 196
H20 2148 -2142 -780
H21 1255 266 1407